Enthalpies of homolysis, calculated (isolated molecules, 298.15 K, some bonds left out, from a machine-learned potential, ±0.6 kcal/mol)

N#CC=CC=Nc1ccc(F)cc1:

bond: radicals formed; enthalpy of homolysis (kcal/mol)
- C-C: [C]#N + [CH]=CC=Nc1ccc(F)cc1; 132.9
- C-C: [CH]=CC#N + [CH]=Nc1ccc(F)cc1; 107.5
- C-N: [N]=CC=CC#N + Fc1cc[c]cc1; 94.1
- C-F: N#CC=CC=Nc1cc[c]cc1 + fluorine atom, [F]; 126.9
- C-H: N#C[C]=CC=Nc1ccc(F)cc1 + hydrogen atom, [H]; 107.6
- C-H: N#CC=[C]C=Nc1ccc(F)cc1 + hydrogen atom, [H]; 106.3
- C-H: N#CC=C[C]=Nc1ccc(F)cc1 + hydrogen atom, [H]; 92.4
- C-H: N#CC=CC=Nc1[c]cc(F)cc1 + hydrogen atom, [H]; 112.9
- C-H: N#CC=CC=Nc1c[c]c(F)cc1 + hydrogen atom, [H]; 115.1

CSc1ccncc1C(F)(F)F:

- C-S: methyl radical, [CH3] + FC(F)(F)c1cnccc1[S]; 70.3
- C-S: C[S] + FC(F)(F)c1[c]ccnc1; 83.6
- C-C: CSc1[c]cncc1 + F[C](F)F; 104.6
- C-F: CSc1ccncc1[C](F)F + fluorine atom, [F]; 116.4
- C-H: [CH2]Sc1ccncc1C(F)(F)F + hydrogen atom, [H]; 92.6
- C-H: CSc1[c]cncc1C(F)(F)F + hydrogen atom, [H]; 114.2
- C-H: CSc1c[c]ncc1C(F)(F)F + hydrogen atom, [H]; 107.7
- C-H: CSc1ccn[c]c1C(F)(F)F + hydrogen atom, [H]; 108.1

ClC1NCCCCN1:

- C-Cl: chlorine atom, [Cl] + [CH]1NCCCCN1; 82.5
- C-H: Cl[C]1NCCCCN1 + hydrogen atom, [H]; 90.1
- N-H: ClC1[N]CCCCN1 + hydrogen atom, [H]; 98.2
- C-H: ClC1N[CH]CCCN1 + hydrogen atom, [H]; 93.0
- C-H: ClC1NC[CH]CCN1 + hydrogen atom, [H]; 97.4

COCNS(=O)(=O)c1cccc(C(C)C)c1:

- C-O: methyl radical, [CH3] + CC(C)c1cccc(S(=O)(=O)NC[O])c1; 83.8
- C-O: methoxy radical, C[O] + [CH2]NS(=O)(=O)c1cccc(C(C)C)c1; 84.0
- C-N: [CH2]OC + CC(C)c1cccc(S([NH])(=O)=O)c1; 91.6
- N-S: COC[NH] + CC(C)c1cccc([S](=O)=O)c1; 74.2
- C-S: COCN[S](=O)=O + CC(C)c1c[c]ccc1; 85.3
- C-C: COCNS(=O)(=O)c1c[c]ccc1 + isopropyl radical, C[CH]C; 101.9
- C-C: C[CH]c1cccc(S(=O)(=O)NCOC)c1 + methyl radical, [CH3]; 76.8
- C-H: [CH2]OCNS(=O)(=O)c1cccc(C(C)C)c1 + hydrogen atom, [H]; 96.5
- C-H: CO[CH]NS(=O)(=O)c1cccc(C(C)C)c1 + hydrogen atom, [H]; 94.1
- N-H: COC[N]S(=O)(=O)c1cccc(C(C)C)c1 + hydrogen atom, [H]; 102.7
- C-H: COCNS(=O)(=O)c1[c]ccc(C(C)C)c1 + hydrogen atom, [H]; 114.5
- C-H: COCNS(=O)(=O)c1c[c]cc(C(C)C)c1 + hydrogen atom, [H]; 112.8
- C-H: COCNS(=O)(=O)c1cc[c]c(C(C)C)c1 + hydrogen atom, [H]; 112.6
- C-H: COCNS(=O)(=O)c1cccc([C](C)C)c1 + hydrogen atom, [H]; 86.8
- C-H: [CH2]C(C)c1cccc(S(=O)(=O)NCOC)c1 + hydrogen atom, [H]; 101.6
- C-H: COCNS(=O)(=O)c1[c]c(C(C)C)ccc1 + hydrogen atom, [H]; 113.3

CC(=O)c1cccc(S(=O)(=O)NCC(C)(C)C)c1:

- C-C: methyl radical, [CH3] + CC(C)(C)CNS(=O)(=O)c1cccc([C]=O)c1; 86.1
- C-C: acetyl radical, C[C]=O + CC(C)(C)CNS(=O)(=O)c1c[c]ccc1; 98.0
- C-S: CC(=O)c1c[c]ccc1 + CC(C)(C)CN[S](=O)=O; 84.9
- N-S: CC(=O)c1cccc([S](=O)=O)c1 + CC(C)(C)C[NH]; 74.8
- C-N: CC(=O)c1cccc(S([NH])(=O)=O)c1 + [CH2]C(C)(C)C; 91.4
- C-C: [CH2]NS(=O)(=O)c1cccc(C(C)=O)c1 + tert-butyl radical, C[C](C)C; 83.6
- C-C: C[C](C)CNS(=O)(=O)c1cccc(C(C)=O)c1 + methyl radical, [CH3]; 88.1
- C-H: [CH2]C(=O)c1cccc(S(=O)(=O)NCC(C)(C)C)c1 + hydrogen atom, [H]; 96.5
- C-H: CC(=O)c1[c]ccc(S(=O)(=O)NCC(C)(C)C)c1 + hydrogen atom, [H]; 112.9
- C-H: CC(=O)c1c[c]cc(S(=O)(=O)NCC(C)(C)C)c1 + hydrogen atom, [H]; 113.2
- C-H: CC(=O)c1cc[c]c(S(=O)(=O)NCC(C)(C)C)c1 + hydrogen atom, [H]; 114.3
- N-H: CC(=O)c1cccc(S(=O)(=O)[N]CC(C)(C)C)c1 + hydrogen atom, [H]; 101.1
- C-H: CC(=O)c1cccc(S(=O)(=O)N[CH]C(C)(C)C)c1 + hydrogen atom, [H]; 95.1
- C-H: [CH2]C(C)(C)CNS(=O)(=O)c1cccc(C(C)=O)c1 + hydrogen atom, [H]; 101.8
- C-H: CC(=O)c1[c]c(S(=O)(=O)NCC(C)(C)C)ccc1 + hydrogen atom, [H]; 113.2

CC(=O)Oc1cccc(CCCN)c1:

- C-C: methyl radical, [CH3] + NCCCc1cccc(O[C]=O)c1; 94.5
- C-O: acetyl radical, C[C]=O + NCCCc1cccc([O])c1; 76.8
- C-O: CC([O])=O + NCCCc1c[c]ccc1; 101.0
- C-C: CC(=O)Oc1c[c]ccc1 + [CH2]CCN; 105.0
- C-C: [CH2]c1cccc(OC(C)=O)c1 + [CH2]CN; 79.5
- C-C: [CH2]Cc1cccc(OC(C)=O)c1 + [CH2]N; 84.2
- C-N: [CH2]CCc1cccc(OC(C)=O)c1 + amino radical, [NH2]; 87.0
- C-H: [CH2]C(=O)Oc1cccc(CCCN)c1 + hydrogen atom, [H]; 100.1
- C-H: CC(=O)Oc1[c]ccc(CCCN)c1 + hydrogen atom, [H]; 114.8
- C-H: CC(=O)Oc1c[c]cc(CCCN)c1 + hydrogen atom, [H]; 112.7
- C-H: CC(=O)Oc1cc[c]c(CCCN)c1 + hydrogen atom, [H]; 113.1
- C-H: CC(=O)Oc1cccc([CH]CCN)c1 + hydrogen atom, [H]; 89.4
- C-H: CC(=O)Oc1cccc(C[CH]CN)c1 + hydrogen atom, [H]; 99.5
- C-H: CC(=O)Oc1cccc(CC[CH]N)c1 + hydrogen atom, [H]; 92.3
- N-H: CC(=O)Oc1cccc(CCC[NH])c1 + hydrogen atom, [H]; 99.3
- C-H: CC(=O)Oc1[c]c(CCCN)ccc1 + hydrogen atom, [H]; 114.1

CP(C)C1CCC1OC(F)(F)F:

- C-P: methyl radical, [CH3] + C[P]C1CCC1OC(F)(F)F; 74.4
- C-P: C[P]C + FC(F)(F)OC1[CH]CC1; 74.8
- C-O: CP(C)C1[CH]CC1 + [O]C(F)(F)F; 101.4
- C-F: CP(C)C1CCC1O[C](F)F + fluorine atom, [F]; 128.1
- C-H: [CH2]P(C)C1CCC1OC(F)(F)F + hydrogen atom, [H]; 97.7
- C-H: CP(C)[C]1CCC1OC(F)(F)F + hydrogen atom, [H]; 95.1
- C-H: CP(C)C1[CH]CC1OC(F)(F)F + hydrogen atom, [H]; 100.4
- C-H: CP(C)C1C[CH]C1OC(F)(F)F + hydrogen atom, [H]; 101.5
- C-H: CP(C)C1CC[C]1OC(F)(F)F + hydrogen atom, [H]; 98.6

CCC1CCN(NC(C)=O)C(=O)C1:

- C-C: methyl radical, [CH3] + [CH2]C1CCN(NC(C)=O)C(=O)C1; 89.6
- C-C: ethyl radical, [CH2]C + CC(=O)NN1CC[CH]CC1=O; 88.5
- N-N: CCC1CC[N]C(=O)C1 + CC([NH])=O; 81.8
- C-N: CCC1CCN([NH])C(=O)C1 + acetyl radical, C[C]=O; 75.6
- C-C: CCC1CCN(N[C]=O)C(=O)C1 + methyl radical, [CH3]; 89.9
- C-H: [CH2]CC1CCN(NC(C)=O)C(=O)C1 + hydrogen atom, [H]; 100.7
- C-H: C[CH]C1CCN(NC(C)=O)C(=O)C1 + hydrogen atom, [H]; 98.9
- C-H: CC[C]1CCN(NC(C)=O)C(=O)C1 + hydrogen atom, [H]; 97.6
- C-H: CCC1[CH]CN(NC(C)=O)C(=O)C1 + hydrogen atom, [H]; 99.6
- C-H: CCC1C[CH]N(NC(C)=O)C(=O)C1 + hydrogen atom, [H]; 92.9
- N-H: CCC1CCN([N]C(C)=O)C(=O)C1 + hydrogen atom, [H]; 94.3
- C-H: [CH2]C(=O)NN1CCC(CC)CC1=O + hydrogen atom, [H]; 98.6
- C-H: CCC1[CH]C(=O)N(NC(C)=O)CC1 + hydrogen atom, [H]; 94.2